## Geometry, calculated (isolated molecules, Å, at the energy minimum)

### COC(=O)CB(C)C, C5H11BO2

Rotational constants (GHz): 3.870, 1.105, 1.036

19
C5H11BO2
H 3.767 -0.622 -0.141
C -2.394 1.555 0.100
H -3.271 0.910 0.234
H -1.156 -0.213 -1.802
H 0.315 0.664 1.820
H -1.304 0.353 2.446
H 0.012 1.081 -1.557
H -2.450 2.294 0.900
H 3.053 -1.871 -1.198
B -1.143 0.624 0.226
C -0.627 0.140 1.620
C -0.410 0.178 -1.108
C 2.887 -1.220 -0.344
H -2.505 2.052 -0.863
H 2.627 -1.828 0.518
H -0.377 -0.922 1.622
O 1.842 -0.284 -0.626
O 0.484 -2.043 -0.937
C 0.651 -0.849 -0.909

### CO[C@](O)(CC=O)C1CC1, C7H12O3

Rotational constants (GHz): 2.062, 1.056, 0.862

22
C7H12O3
H -1.596 -0.060 1.714
H 0.986 -2.354 -0.599
H 0.850 0.067 -2.336
H -1.448 -1.140 -0.662
H -0.871 1.717 -1.686
C -0.859 0.679 1.401
H -0.670 1.154 3.566
H 1.395 1.375 0.720
O 0.998 1.648 2.582
O 0.630 -1.041 0.976
H 2.258 -1.147 -0.307
C 0.050 0.078 0.331
C -0.162 -0.295 -2.253
H -0.439 -1.083 -2.936
C 1.522 -1.793 0.169
O 1.022 0.993 -0.087
H 2.024 -2.487 0.836
C -0.757 -0.335 -0.875
H -1.402 1.525 0.971
C -1.210 0.706 -1.859
H -2.199 0.606 -2.277
C -0.122 1.187 2.611

### N#Cc1ccnc(O)c1, C6H4N2O

Rotational constants (GHz): 3.709, 1.208, 0.911

13
C6H4N2O
H 1.878 1.386 -0.858
H -0.082 2.741 -0.126
O -2.405 -0.732 1.032
H -2.993 0.005 1.236
C 0.903 -0.475 -0.345
C 2.006 -1.302 -0.750
H -0.354 -2.122 0.274
N 2.900 -1.959 -1.080
C -0.098 1.662 -0.058
C -0.246 -1.055 0.164
C -1.279 -0.191 0.537
C 0.991 0.916 -0.464
N -1.222 1.125 0.437

### C1CC[C@@H]2CCCCC[C@H]2CC1, C12H22

Rotational constants (GHz): 1.597, 0.667, 0.530

34
C12H22
C -0.751 0.087 0.192
H -1.865 1.215 -1.250
C 1.655 1.110 0.271
H -0.352 -0.539 2.799
H -2.930 -0.555 -2.491
C -0.271 0.548 2.696
H -0.723 -0.951 0.546
H 3.086 0.673 1.814
H -2.383 -1.780 -1.369
C 0.571 0.399 -0.550
H -2.084 0.905 1.642
H -1.180 -1.793 -3.527
H 2.539 1.174 -0.368
C -2.092 -0.841 -1.851
C 2.038 0.457 1.601
H 1.614 0.580 3.706
C 1.194 0.951 2.768
C -1.015 0.964 1.426
H -0.788 0.975 3.558
H 1.263 2.043 2.808
H -0.814 2.014 1.195
C -1.937 0.230 -0.776
H 1.961 -0.632 1.529
C 0.260 -1.795 -1.935
H -0.512 -0.211 -3.195
H -2.863 0.239 -0.196
C -0.870 -1.128 -2.719
H 1.766 -1.392 -0.467
H -0.187 -2.486 -1.216
H 0.861 -2.411 -2.606
C 1.202 -0.830 -1.216
H 0.308 1.097 -1.352
H 1.357 2.143 0.468
H 1.941 -0.462 -1.933

### C#C[C@H](O)/C=C\CCl, C6H7ClO

Rotational constants (GHz): 3.083, 0.922, 0.851

15
C6H7ClO
H -0.961 1.555 -0.999
H 0.045 0.767 1.496
H -1.648 -2.626 0.930
C 2.114 2.387 -0.752
C -0.016 -0.346 -0.936
H -0.124 -2.409 -0.895
H 0.493 -0.393 -1.891
H -1.762 -0.865 1.165
O -0.634 1.145 0.927
C -0.384 -1.499 -0.370
C -0.186 1.060 -0.409
C -1.103 -1.688 0.924
H 3.027 2.912 -0.878
Cl 0.067 -1.802 2.294
C 1.071 1.801 -0.606

### C=C[C@H](N/C=C/SC)SC, C7H13NS2

Rotational constants (GHz): 1.815, 0.454, 0.399

23
C7H13NS2
C 0.715 0.453 -1.093
H 0.130 -3.462 4.089
C 0.672 1.265 -2.349
H -1.351 1.868 0.415
H 0.985 -1.963 3.685
C -0.500 2.533 0.292
C -0.424 1.595 -3.033
H 1.635 1.643 -2.666
S 0.359 -3.250 1.743
H 1.614 -0.173 -1.093
C 0.149 -2.606 3.417
H -0.784 -2.055 3.502
H -0.448 3.216 1.136
N -0.465 -0.345 -0.916
H -1.308 -2.100 -0.203
H -0.989 -0.485 -1.762
H -1.415 1.277 -2.736
C 0.474 -1.751 0.844
H -0.354 2.213 -3.915
H -0.595 3.101 -0.630
C -0.454 -1.447 -0.077
S 1.028 1.588 0.317
H 1.327 -1.115 1.034